Conformers (computed, isolated molecules, atoms numbered as in the SMILES, hydrogens last, ±0.1 kcal/mol):

C[P@@](CBr)[C@@H]1NCCC[C@@H]1C#N:

conformer: shape | energy above the lowest (kcal/mol)
- 1: C1-P2-C3-Br4 46°; C1-P2-C5-N6 -178°; P2 on C5 equatorial; C11 on C10 axial | 0.00
- 2: C1-P2-C3-Br4 54°; C1-P2-C5-N6 -146°; P2 on C5 axial; C11 on C10 equatorial | 1.12
- 3: C1-P2-C3-Br4 45°; C1-P2-C5-N6 -48°; P2 on C5 equatorial; C11 on C10 axial | 2.18
- 4: C1-P2-C3-Br4 -72°; C1-P2-C5-N6 -66°; P2 on C5 equatorial; C11 on C10 axial | 2.75
- 5: C1-P2-C3-Br4 173°; C1-P2-C5-N6 167°; P2 on C5 equatorial; C11 on C10 axial | 4.40

C[P@@](CBr)[C@H]1NCCC[C@H]1C#N:

- 1: C1-P2-C3-Br4 54°; C1-P2-C5-N6 49°; P2 on C5 axial; C11 on C10 equatorial | 0.00
- 2: C1-P2-C3-Br4 -73°; C1-P2-C5-N6 48°; P2 on C5 axial; C11 on C10 equatorial | 2.25
- 3: C1-P2-C3-Br4 55°; C1-P2-C5-N6 79° | 4.09
- 4: C1-P2-C3-Br4 -164°; C1-P2-C5-N6 83°; P2 on C5 axial; C11 on C10 equatorial | 4.59
- 5: C1-P2-C3-Br4 179°; C1-P2-C5-N6 -36°; P2 on C5 axial; C11 on C10 equatorial | 5.11